A relaxed molecule: calculated positions (Å); atoms in the order of the SMILES, hydrogens last

# C#CCC/C=N/C

| atom | x (Å) | y (Å) | z (Å) |
| --- | --- | --- | --- |
| C1 | -3.763 | -0.130 | -1.080 |
| C2 | -2.689 | -0.143 | -0.533 |
| C3 | -1.371 | -0.150 | 0.097 |
| C4 | -0.271 | 0.192 | -0.904 |
| C5 | 1.098 | 0.190 | -0.300 |
| N6 | 1.301 | -0.090 | 0.918 |
| C7 | 2.674 | -0.069 | 1.382 |
| H8 | -4.714 | -0.123 | -1.552 |
| H9 | -1.350 | 0.563 | 0.920 |
| H10 | -1.174 | -1.125 | 0.538 |
| H11 | -0.459 | 1.172 | -1.349 |
| H12 | -0.287 | -0.518 | -1.735 |
| H13 | 1.927 | 0.442 | -0.974 |
| H14 | 2.929 | -1.051 | 1.776 |
| H15 | 3.389 | 0.199 | 0.596 |
| H16 | 2.761 | 0.641 | 2.202 |

Double bond: C5=N6
Triple bond: C1#C2

C5=N6 E: C4 and C7 on opposite sides